Heats of reaction, computed (isolated molecules, 298.15 K, ±3 kJ/mol):

{"reaction": "NC(F)C(=O)NCBr + C ⇌ CC(N)F + O=CNCBr", "type": "exchange of groups with methane", "heat_of_reaction_kj_per_mol": 18.4}
{"reaction": "NC(F)C(=O)NCBr + O ⇌ NC(F)C(=O)O + NCBr", "type": "hydrolysis of the C(=O)-N bond", "heat_of_reaction_kj_per_mol": 14.0}
{"reaction": "NC(F)C(=O)NCBr + N ⇌ NCNC(=O)C(N)F + Br", "type": "exchange of bromine for amino", "heat_of_reaction_kj_per_mol": 3.3}
{"reaction": "NC(F)C(=O)NCBr + C ⇌ CC(=O)NCBr + NCF", "type": "exchange of groups with methane", "heat_of_reaction_kj_per_mol": 8.1}
{"reaction": "CC(C)c1ccccc1C(C)(C)C + ClCl ⇌ CC(C)(C)c1ccccc1C(C)(C)Cl + Cl", "type": "chlorination of a saturated carbon", "heat_of_reaction_kj_per_mol": -74.0}
{"reaction": "CC(C)c1ccccc1C(C)(C)C + ClCl ⇌ CC(C)c1c(Cl)cccc1C(C)(C)C + Cl", "type": "chlorination of the aromatic ring", "heat_of_reaction_kj_per_mol": -106.7}
{"reaction": "CC(C)c1ccccc1C(C)(C)C + ClCl ⇌ CC(CCl)c1ccccc1C(C)(C)C + Cl", "type": "chlorination of a saturated carbon", "heat_of_reaction_kj_per_mol": -122.9}
{"reaction": "CC(C)c1ccccc1C(C)(C)C + O[N+](=O)[O-] ⇌ CC(C)c1cc([N+](=O)[O-])ccc1C(C)(C)C + O", "type": "nitration of the aromatic ring with nitric acid", "heat_of_reaction_kj_per_mol": -133.7}